# Conformers, computed (gas phase, atoms numbered as in the SMILES, hydrogens last, machine-learned potential, ±0.4 kJ/mol)

## N#C[C@H](C=O)/C=C/O

conformer	shape	ΔE (kJ/mol)
1	C2-C3-C4-O5 139°; C2-C3-C6-C7 7°; C6-C7-O8-H13 -1°	0.00
2	C2-C3-C4-O5 137°; C2-C3-C6-C7 7°; C6-C7-O8-H13 178°	1.47
3	C2-C3-C4-O5 -145°; C2-C3-C6-C7 -5°; C6-C7-O8-H13 -1°	2.72
4	C2-C3-C4-O5 -131°; C2-C3-C6-C7 -114°; C6-C7-O8-H13 1°	4.53
5	C2-C3-C4-O5 -144°; C2-C3-C6-C7 -4°; C6-C7-O8-H13 -178°	5.70

## N#C[C@H](C=O)/C=C\O

conformer	shape	ΔE (kJ/mol)
1	C2-C3-C4-O5 155°; C2-C3-C6-C7 -171°; C6-C7-O8-H13 -19°; hydrogen bond O8-H···O5 1.91 Å	0.00
2	C2-C3-C4-O5 133°; C2-C3-C6-C7 18°; C6-C7-O8-H13 -6°; hydrogen bond O8-H···N1 2.25 Å	8.30
3	C2-C3-C4-O5 -135°; C2-C3-C6-C7 -114°; C6-C7-O8-H13 -179°	11.60
4	C2-C3-C4-O5 -145°; C2-C3-C6-C7 -30°; C6-C7-O8-H13 11°	12.34

## N#C[C@H](C=O)/C=C\c1ccncc1

conformer	shape	ΔE (kJ/mol)
1	C2-C3-C4-O5 -135°; C2-C3-C6-C7 -101°; C6-C7-C8-C9 44°	0.00
2	C2-C3-C4-O5 -154°; C2-C3-C6-C7 -133°; C6-C7-C8-C9 -50°	0.33
3	C2-C3-C4-O5 19°; C2-C3-C6-C7 90°; C6-C7-C8-C9 -43°	8.03